# Enthalpies of homolysis (computed, gas phase, 298.15 K, ±0.5 kcal/mol)

## COCC(=O)C=CCC(F)(F)F

bond: radicals formed | enthalpy of homolysis (kcal/mol)
C-O: methoxy radical, C[O] + [CH2]C(=O)C=CCC(F)(F)F | 77.6
C-C: [CH2]OC + O=[C]C=CCC(F)(F)F | 78.8
C-C: [CH2]C=CC(=O)COC + F[C](F)F | 81.7
C-H: CO[CH]C(=O)C=CCC(F)(F)F + hydrogen atom, [H] | 83.1
C-O: methyl radical, [CH3] + [O]CC(=O)C=CCC(F)(F)F | 83.3
C-H: COCC(=O)C=C[CH]C(F)(F)F + hydrogen atom, [H] | 85.9
C-C: COC[C]=O + [CH]=CCC(F)(F)F | 95.7
C-H: [CH2]OCC(=O)C=CCC(F)(F)F + hydrogen atom, [H] | 96.8
C-C: [CH]=CC(=O)COC + [CH2]C(F)(F)F | 103.5
C-H: COCC(=O)C=[C]CC(F)(F)F + hydrogen atom, [H] | 108.8
C-H: COCC(=O)[C]=CCC(F)(F)F + hydrogen atom, [H] | 110.4
C-F: COCC(=O)C=CC[C](F)F + fluorine atom, [F] | 127.6

## COCC(=O)C=CCC(N)=O

C-C: [CH2]C=CC(=O)COC + N[C]=O | 70.4
C-O: methoxy radical, C[O] + [CH2]C(=O)C=CCC(N)=O | 77.4
C-C: [CH2]OC + NC(=O)CC=C[C]=O | 80.3
C-H: COCC(=O)C=C[CH]C(N)=O + hydrogen atom, [H] | 82.2
C-H: CO[CH]C(=O)C=CCC(N)=O + hydrogen atom, [H] | 82.6
C-O: methyl radical, [CH3] + NC(=O)CC=CC(=O)C[O] | 83.9
C-H: [CH2]OCC(=O)C=CCC(N)=O + hydrogen atom, [H] | 97.0
C-C: COC[C]=O + [CH]=CCC(N)=O | 98.1
C-C: [CH]=CC(=O)COC + [CH2]C(N)=O | 99.8
C-N: COCC(=O)C=CC[C]=O + amino radical, [NH2] | 101.0
C-H: COCC(=O)C=[C]CC(N)=O + hydrogen atom, [H] | 107.1
C-H: COCC(=O)[C]=CCC(N)=O + hydrogen atom, [H] | 109.0
N-H: COCC(=O)C=CCC([NH])=O + hydrogen atom, [H] | 114.9

## COCC(=O)C=CCC=O

C-C: [CH2]C=CC(=O)COC + formyl radical, [CH]=O | 64.4
C-O: methoxy radical, C[O] + [CH2]C(=O)C=CCC=O | 78.0
C-C: [CH2]OC + O=[C]C=CCC=O | 78.5
C-H: COCC(=O)C=C[CH]C=O + hydrogen atom, [H] | 79.8
C-H: CO[CH]C(=O)C=CCC=O + hydrogen atom, [H] | 83.8
C-O: methyl radical, [CH3] + [O]CC(=O)C=CCC=O | 83.9
C-H: COCC(=O)C=CC[C]=O + hydrogen atom, [H] | 89.4
C-C: [CH]=CC(=O)COC + [CH2]C=O | 93.9
C-C: COC[C]=O + [CH]=CCC=O | 95.9
C-H: [CH2]OCC(=O)C=CCC=O + hydrogen atom, [H] | 96.8
C-H: COCC(=O)C=[C]CC=O + hydrogen atom, [H] | 107.6
C-H: COCC(=O)[C]=CCC=O + hydrogen atom, [H] | 109.6

## COCC(=O)C=CCCO

C-C: [CH2]C=CC(=O)COC + [CH2]O | 69.1
C-O: methoxy radical, C[O] + [CH2]C(=O)C=CCCO | 77.5
C-C: [CH2]OC + O=[C]C=CCCO | 78.4
C-H: CO[CH]C(=O)C=CCCO + hydrogen atom, [H] | 82.9
C-O: methyl radical, [CH3] + [O]CC(=O)C=CCCO | 83.1
C-H: COCC(=O)C=C[CH]CO + hydrogen atom, [H] | 84.0
C-H: COCC(=O)C=CC[CH]O + hydrogen atom, [H] | 92.3
C-O: [CH2]CC=CC(=O)COC + hydroxyl radical, [OH] | 95.1
C-H: [CH2]OCC(=O)C=CCCO + hydrogen atom, [H] | 96.1
C-C: COC[C]=O + [CH]=CCCO | 96.1
C-C: [CH]=CC(=O)COC + [CH2]CO | 102.6
O-H: COCC(=O)C=CCC[O] + hydrogen atom, [H] | 105.8
C-H: COCC(=O)C=[C]CCO + hydrogen atom, [H] | 106.5
C-H: COCC(=O)[C]=CCCO + hydrogen atom, [H] | 109.2